Computed proton affinities (gas phase, 298.15 K, from a machine-learned potential, ±2 kJ/mol)

**O=Cc1ccc(C(F)(F)F)s1**

| ion formed | atom | proton affinity (kJ/mol) |
| --- | --- | --- |
| [OH+]=Cc1ccc(C(F)(F)F)s1 | O | 813.7 |

**CC1(N)COSC1**

| ion formed | atom | proton affinity (kJ/mol) |
| --- | --- | --- |
| CC1([NH3+])COSC1 | N | 908.7 |
| CC1(N)CO[SH+]C1 | S | 863.3 |